Enthalpies of isomers, computed (isolated molecules, 298.15 K)

C9H11NO2 (±0.01 eV)

isomer: enthalpy above the lowest of these (eV)
CC#C[C@@H](C=O)/C=C/NC(C)=O: 0.093
CC#C[C@@H](C=O)/C=C\NC(C)=O: 0.000

C17H24S (±0.012 eV)

CCc1cccc(C[C@@H]2CC[C@@]3(SC)CC[C@@H]23)c1: 0.000
CCc1cccc(C[C@@H]2CC[C@]3(SC)CC[C@H]23)c1: 0.024
CCc1cccc(C[C@@H]2CC[C@]3(SC)CC[C@@H]23)c1: 0.996

C13H21N3OS2 (±0.013 eV)

O=C(N[C@@H]1CN[C@@]23CCS[C@@H]2CN[C@@H]13)[C@@H]1CCSC1: 0.000
O=C(N[C@@H]1CN[C@@]23CCS[C@H]2CN[C@@H]13)[C@H]1CCSC1: 0.258

C9H17N3O (±0.01 eV)

C1C[C@H]2NCN[C@@H]2[C@@H]2CCO[C@H]2N1: 0.352
C1N[C@@H]2[C@@H]3CCO[C@H]3NCC[C@@H]2N1: 0.147
C1C[C@H]2NCN[C@@H]2[C@H]2CCO[C@H]2N1: 0.000
C1C[C@H]2NCN[C@H]2[C@H]2CCO[C@H]2N1: 0.159

C11H11FO (±0.02 eV)

C#C[C@@H](F)Cc1ccc(OC)cc1: 2.309
C#CC[C@@H](F)COc1ccccc1: 2.159
CC#CCOCc1ccc(F)cc1: 2.232
O=C1CCC[C@@H]1c1ccc(F)cc1: 0.000
C=CCC(=O)Cc1ccc(F)cc1: 0.717
O=C1[C@H](F)CC[C@@H]1c1ccccc1: 0.181

C8H13O3P (±0.01 eV)

CP(C)[C@@H](C=O)/C=C\CC(=O)O: 0.040
CP(C)[C@@H](C=O)/C=C/CC(=O)O: 0.000

C12H11NOS (±0.03 eV)

CSCC(=O)/C=C/c1ccc(C#N)cc1: 0.000
C=C[C@@H](O/C=C\S)c1ccc(C#N)cc1: 1.068
C(=C/c1cccs1)/OCc1ccncc1: 0.502
C=CO[C@@H](/C=C\S)c1ccc(C#N)cc1: 1.012
O[C@@H](/C=C/c1ccncc1)c1cccs1: 0.242
CS/C=C\[C@@H](C=O)c1ccc(C#N)cc1: 0.401
C[S@@](=O)C=C=CCc1ccc(C#N)cc1: 1.854
CS[C@@H](C=O)/C=C/c1ccc(C#N)cc1: 0.301

C9H8FN3 (±0.02 eV)

NNc1ccc2ncc(F)cc2c1: 0.271
NNc1ccc2ccnc(F)c2c1: 0.000